**Conformers of C=C/C=C\C=N/c1ccc(Cl)cc1 (calculated, isolated molecules, atoms numbered as in the SMILES, hydrogens last, machine-learned potential, ±0.4 kJ/mol)**

conformer: shape, relative energy (kJ/mol)
1: C1-C2-C3-C4 180°; C3-C4-C5-N6 175°; C5-N6-C7-C8 122°, 0.0
2: C1-C2-C3-C4 180°; C3-C4-C5-N6 178°; C5-N6-C7-C8 -69°, 0.1
3: C1-C2-C3-C4 -179°; C3-C4-C5-N6 -180°; C5-N6-C7-C8 91°, 0.6
4: C1-C2-C3-C4 -39°; C3-C4-C5-N6 167°; C5-N6-C7-C8 -57°, 10.1